Conformers, calculated (gas phase, atoms numbered as in the SMILES, hydrogens last, ±0.4 kJ/mol):

COC(=O)[C@@H]1CS[C@@H]2CCN[C@H]2C1

| conformer | shape | energy above the lowest (kJ/mol) |
| --- | --- | --- |
| 1 | C1-O2-C3-O4 1°; O2-C3-C5-C6 -168° | 0.00 |
| 2 | C1-O2-C3-O4 -1°; O2-C3-C5-C6 -84° | 0.41 |
| 3 | C1-O2-C3-O4 0°; O2-C3-C5-C6 47° | 3.15 |

COC(=O)[C@@H]1CS[C@@H]2CCO[C@@H]2C1

| conformer | shape | energy above the lowest (kJ/mol) |
| --- | --- | --- |
| 1 | C1-O2-C3-O4 1°; O2-C3-C5-C6 -162°; C3 on C5 equatorial; C9 on C8 axial; O11 on C12 equatorial | 0.00 |
| 2 | C1-O2-C3-O4 -1°; O2-C3-C5-C6 -73°; C3 on C5 equatorial; C9 on C8 axial; O11 on C12 equatorial | 1.11 |
| 3 | C1-O2-C3-O4 0°; O2-C3-C5-C6 52°; C3 on C5 equatorial; C9 on C8 axial; O11 on C12 equatorial | 3.82 |
| 4 | C1-O2-C3-O4 -1°; O2-C3-C5-C6 -26° | 9.63 |

COC(=O)[C@@H]1CS[C@@H]2CCO[C@H]2C1

| conformer | shape | energy above the lowest (kJ/mol) |
| --- | --- | --- |
| 1 | C1-O2-C3-O4 -2°; O2-C3-C5-C6 -46°; C3 on C5 axial; C9 on C8 equatorial; O11 on C12 equatorial | 0.00 |
| 2 | C1-O2-C3-O4 1°; O2-C3-C5-C6 146°; C3 on C5 axial; C9 on C8 equatorial; O11 on C12 equatorial | 2.90 |
| 3 | C1-O2-C3-O4 0°; O2-C3-C5-C6 151°; C3 on C5 axial; C9 on C8 equatorial; O11 on C12 equatorial | 2.91 |
| 4 | C1-O2-C3-O4 1°; O2-C3-C5-C6 -167° | 18.90 |
| 5 | C1-O2-C3-O4 -1°; O2-C3-C5-C6 -84° | 19.15 |

COC(=O)[C@@H]1CSC[C@@H](P(C)C)C1

| conformer | shape | energy above the lowest (kJ/mol) |
| --- | --- | --- |
| 1 | C1-O2-C3-O4 -2°; O2-C3-C5-C6 -44°; C8-C9-P10-C11 -169°; C3 on C5 axial; P10 on C9 equatorial | 0.00 |
| 2 | C1-O2-C3-O4 -2°; O2-C3-C5-C6 -44°; C8-C9-P10-C11 -173°; C3 on C5 axial; P10 on C9 equatorial | 4.57 |
| 3 | C1-O2-C3-O4 1°; O2-C3-C5-C6 145°; C8-C9-P10-C11 -68°; C3 on C5 axial; P10 on C9 equatorial | 4.59 |
| 4 | C1-O2-C3-O4 -3°; O2-C3-C5-C6 -47°; C8-C9-P10-C11 44°; C3 on C5 axial; P10 on C9 equatorial | 5.43 |
| 5 | C1-O2-C3-O4 0°; O2-C3-C5-C6 -65°; C8-C9-P10-C11 -50°; C3 on C5 equatorial; P10 on C9 axial | 8.89 |